# Bonds broken and formed, calculated (isolated molecules, 298.15 K, bond dissociation enthalpies in kJ/mol, from a machine-learned potential, ±3 kJ/mol)

C=CC(CCC(F)(F)F)CC1CC1 + hydrogen peroxide (OO) → hydroxymethylcyclopropane (OCC1CC1) + C=CC(O)CCC(F)(F)F; broken C-C in C=CC(CCC(F)(F)F)CC1CC1 305.0, O-O in hydrogen peroxide (OO) 209.5; formed C-O in hydroxymethylcyclopropane (OCC1CC1) 384.6, C-O in C=CC(O)CCC(F)(F)F 347.9; ΔH 514.5 - 732.5 = -218.0 kJ/mol